Isomers (calculated, gas phase, 298.15 K)

**C15H33NOSi (±1.2 kJ/mol)**

{"isomer": "CO[C@H]1CCC[C@](NC(C)(C)C)([Si](C)(C)C)CC1", "relative_enthalpy_kj_per_mol": 0}
{"isomer": "CO[C@H]1CCC[C@@](NC(C)(C)C)([Si](C)(C)C)CC1", "relative_enthalpy_kj_per_mol": 3}

**C7H11BO4 (±2 kJ/mol)**

{"isomer": "O=C(O)[C@H]1CCC=C[C@@H]1B(O)O", "relative_enthalpy_kj_per_mol": 0}
{"isomer": "O=C(O)CC1=CCC[C@H]1B(O)O", "relative_enthalpy_kj_per_mol": 5}
{"isomer": "CC(=O)O[C@H]1CCC=C1B(O)O", "relative_enthalpy_kj_per_mol": 25}
{"isomer": "COC(=O)[C@H]1CCC=C1B(O)O", "relative_enthalpy_kj_per_mol": 36}
{"isomer": "C=CC[C@H]1C(=O)OC[C@@H]1B(O)O", "relative_enthalpy_kj_per_mol": 64}
{"isomer": "O=C1OC[C@H](C2CC2)[C@H]1B(O)O", "relative_enthalpy_kj_per_mol": 69}
{"isomer": "O=C1OC[C@H](B(O)O)[C@H]1C1CC1", "relative_enthalpy_kj_per_mol": 91}
{"isomer": "O=C(O)C/C=C(\\B(O)O)C1CC1", "relative_enthalpy_kj_per_mol": 103}
{"isomer": "O=C(O)C/C(=C\\B(O)O)C1CC1", "relative_enthalpy_kj_per_mol": 104}
{"isomer": "CC(=O)O/C=C(\\B(O)O)C1CC1", "relative_enthalpy_kj_per_mol": 130}
{"isomer": "CC(=O)O/C=C/[C@H]1C[C@@H]1B(O)O", "relative_enthalpy_kj_per_mol": 133}
{"isomer": "C=CCC(=O)O[C@H](C=C)B(O)O", "relative_enthalpy_kj_per_mol": 137}

**C10H11FO3S (±1 kJ/mol)**

{"isomer": "CS(=O)(=O)[C@H](O)/C=C/c1ccc(F)cc1", "relative_enthalpy_kj_per_mol": 0}
{"isomer": "CS(=O)(=O)[C@H](O)/C=C\\c1ccc(F)cc1", "relative_enthalpy_kj_per_mol": 9}